Calculated reaction energies (isolated molecules, 298.15 K, from a machine-learned potential, ±0.8 kcal/mol)

| reaction | type | reaction enthalpy (kcal/mol) | Gibbs energy of reaction (kcal/mol) |
| --- | --- | --- | --- |
| Cc1ccc(C2CCC2CCO)cc1 + chlorine, ClCl → Cc1ccc(C2CCC2CCO)cc1Cl + hydrogen chloride, Cl | chlorination of the aromatic ring | -30.1 | -28.9 |
| Cc1ccc(C2CCC2CCO)cc1 + chlorine, ClCl → Cc1ccc(C2CC(Cl)C2CCO)cc1 + hydrogen chloride, Cl | chlorination of a saturated carbon | -32.8 | -32.2 |
| Cc1ccc(C2CCC2CCO)cc1 + nitric acid, O[N+](=O)[O-] → Cc1ccc(C2CCC2CCO)c([N+](=O)[O-])c1 + water, O | nitration of the aromatic ring with nitric acid | -27.9 | -26.5 |
| Cc1ccc(C2CCC2CCO)cc1 + hydrogen, [H][H] → CCC(CCO)Cc1ccc(C)cc1 | opening of the four-membered ring with hydrogen | -29.8 | -22.0 |
| Cc1ccc(C2CCC2CCl)cc1 + hydrogen, [H][H] → CCC(CCl)Cc1ccc(C)cc1 | opening of the four-membered ring with hydrogen | -33.4 | -25.8 |
| Cc1ccc(C2CCC2CCl)cc1 + nitric acid, O[N+](=O)[O-] → Cc1ccc(C2CCC2CCl)cc1[N+](=O)[O-] + water, O | nitration of the aromatic ring with nitric acid | -29.3 | -26.8 |
| Cc1ccc(C2CCC2CCl)cc1 → C=C1CCC1c1ccc(C)cc1 + hydrogen chloride, Cl | loss of hydrogen chloride | 15.8 | 4.8 |
| Cc1ccc(C2CCC2CCl)cc1 + water, O → Cc1ccc(C2CCC2CO)cc1 + hydrogen chloride, Cl | exchange of chlorine for hydroxyl | 6.5 | 6.8 |
| Cc1ccc(C2CCC2N)cc1 + hydrogen, [H][H] → Cc1ccc(C(C)C(C)N)cc1 | opening of the four-membered ring with hydrogen | -33.4 | -25.8 |
| Cc1ccc(C2CCC2N)cc1 + chlorine, ClCl → Cc1ccc(C2CCC2N)cc1Cl + hydrogen chloride, Cl | chlorination of the aromatic ring | -30.6 | -29.3 |
| Cc1ccc(C2CCC2N)cc1 + hydrogen, [H][H] → CCC(CN)c1ccc(C)cc1 | opening of the four-membered ring with hydrogen | -30.9 | -23.6 |
| Cc1ccc(C2CCC2N)cc1 + nitric acid, O[N+](=O)[O-] → Cc1ccc(C2CCC2N)cc1[N+](=O)[O-] + water, O | nitration of the aromatic ring with nitric acid | -29.7 | -27.3 |
| Cc1ccc(C2CCC2P(C)C)cc1 + nitric acid, O[N+](=O)[O-] → Cc1ccc(C2CCC2P(C)C)cc1[N+](=O)[O-] + water, O | nitration of the aromatic ring with nitric acid | -29.4 | -26.9 |
| Cc1ccc(C2CCC2P(C)C)cc1 + chlorine, ClCl → Cc1ccc(C2C(Cl)CC2P(C)C)cc1 + hydrogen chloride, Cl | chlorination of a saturated carbon | -32.6 | -32.0 |
| Cc1ccc(C2CCC2P(C)C)cc1 + nitric acid, O[N+](=O)[O-] → Cc1ccc(C2CCC2P(C)C)c([N+](=O)[O-])c1 + water, O | nitration of the aromatic ring with nitric acid | -28.3 | -26.3 |
| Cc1ccc(C2CCC2P(C)C)cc1 + chlorine, ClCl → Cc1ccc(C2CCC2P(C)C)cc1Cl + hydrogen chloride, Cl | chlorination of the aromatic ring | -30.6 | -29.3 |